Calculated geometry (isolated molecules, Å, at the energy minimum)

16
C5H6BrNO3
C -0.569 -0.761 -0.012
H 0.857 1.063 -2.400
C 1.529 -0.306 -0.864
O 2.693 -0.451 -1.071
C -0.781 0.196 -1.186
O 0.812 -1.153 -0.073
O -2.014 0.389 1.477
H -1.058 -0.370 -2.075
N -0.013 -0.294 2.310
H -1.165 -1.665 -0.111
C -0.931 -0.141 1.335
H -0.198 0.117 3.206
Br 0.901 2.353 -0.285
H -1.553 0.928 -0.971
H 0.889 -0.681 2.107
C 0.601 0.777 -1.388
SMILES: NC(=O)[C@H]1C[C@@H](Br)C(=O)O1

45
C13H26NO3PSi
H -0.255 -0.833 1.518
C 2.293 0.200 2.979
H 0.863 -2.740 3.594
H 1.428 0.358 3.625
H 4.475 -1.787 1.519
C 0.566 -1.116 0.844
C -2.387 2.830 -2.081
H -1.801 3.255 0.896
H -3.238 -1.674 -0.352
C -1.107 -2.164 -0.727
C -2.954 1.655 -1.353
H -0.311 0.910 -1.835
H 1.075 0.929 0.267
H -1.266 -3.026 -1.386
C 1.811 -2.820 3.058
H 0.957 -2.722 -0.548
H 1.544 -0.301 -0.893
N -1.080 -0.992 -1.602
O -2.442 -2.659 1.219
C -0.525 0.232 -1.007
C -1.043 2.535 0.592
H 3.813 -0.742 0.266
H 2.609 -2.899 3.798
O -2.568 3.984 -1.781
H -3.114 0.812 -2.024
C -1.005 3.551 -3.821
C -2.365 -2.146 0.131
P -1.877 1.003 0.019
H -1.775 4.207 -4.217
H -0.055 -3.201 0.818
H -0.357 4.125 -3.162
C 0.751 -0.006 -0.196
H 3.174 0.123 3.618
H 3.486 -2.475 0.234
O -1.599 2.458 -3.111
H -0.569 -1.212 -2.446
H 2.414 1.089 2.358
H 1.792 -3.750 2.489
Si 2.076 -1.344 1.944
H -0.433 3.101 -4.624
C 3.600 -1.611 0.891
H -0.420 2.997 -0.176
H -0.427 2.302 1.459
C 0.147 -2.395 0.113
H -3.899 1.958 -0.908
SMILES: COC(=O)C[P@](C)[C@H]1C[C@H]([Si](C)(C)C)C[C@@H](C=O)N1

32
C12H11F2NO6
C 0.954 1.780 2.657
C -1.142 0.410 1.224
F -4.428 -1.969 -2.737
H 3.246 -0.935 -3.879
C -2.621 -0.937 2.395
O 1.879 2.683 3.047
O 2.009 -0.507 -2.360
O -1.329 -0.778 1.794
H -2.620 -1.932 2.824
H -2.764 -0.181 3.163
F -4.013 -2.253 -0.632
O -1.948 1.298 1.172
O 0.036 1.455 3.365
H 3.235 1.960 1.257
C -0.447 -0.852 -1.386
C 1.809 0.087 -1.162
H 4.062 -0.812 -2.304
O -2.415 -1.573 -2.042
C 1.225 1.239 1.304
C 3.294 -0.382 -2.948
C 2.481 1.396 0.729
H -0.077 -1.527 -2.148
H -3.396 -0.846 1.639
H -4.039 -0.456 -1.480
N -1.699 -0.723 -1.178
H 3.528 0.663 -3.153
C 0.237 0.511 0.628
C 0.520 -0.068 -0.611
H 3.766 0.952 -0.918
C 2.782 0.823 -0.496
C -3.743 -1.477 -1.702
H 1.620 2.953 3.937
SMILES: COC(=O)c1c(C(=O)O)ccc(OC)c1/C=N/OC(F)F

28
C9H16N2Si
H -0.498 -1.427 2.457
Si -0.110 0.780 1.279
C -0.213 0.265 -0.526
C 0.273 -1.219 -2.399
H -0.904 2.737 2.532
C -0.820 1.131 -1.440
C 0.331 -0.937 -1.033
C -0.988 -0.455 2.387
N 0.976 -1.817 -0.152
H -1.041 -0.056 3.402
H 1.753 1.202 2.854
H 0.608 -1.781 0.783
H -1.251 2.056 -1.081
H -1.372 1.545 -3.478
H 0.710 -2.127 -2.786
H 2.181 1.705 1.217
C -0.962 2.428 1.487
H -2.009 -0.623 2.041
C 1.677 0.932 1.800
H -0.373 -0.563 -4.330
H -0.494 3.208 0.886
H 2.218 -0.002 1.646
H -2.017 2.377 1.216
C -0.336 -0.327 -3.275
N 1.168 -3.165 -0.518
H 1.999 -3.225 -1.090
H 0.385 -3.494 -1.075
C -0.892 0.851 -2.803
SMILES: C[Si](C)(C)c1ccccc1NN